Calculated reaction thermochemistry (gas phase, 298.15 K, ±0.6 kcal/mol)

reaction,type,heat of reaction (kcal/mol)
Nc1nnnn1C(N)Cl + Cl ⇌ NCn1nnnc1N + ClCl,reverse of the chlorination of a saturated carbon,29.2
NNC(O)n1ccnc1[N+](=O)[O-] + O ⇌ NNC(O)n1ccnc1 + O[N+](=O)[O-],reverse of the nitration of the aromatic ring with nitric acid,27.0
NNC(O)(Cl)n1ccnc1 + Cl ⇌ NNC(O)n1ccnc1 + ClCl,reverse of the chlorination of a saturated carbon,32.9
NNC1(F)CC(N)C(Cl)S1 + Cl ⇌ NNC1(F)CC(N)CS1 + ClCl,reverse of the chlorination of a saturated carbon,29.5
NNC1(F)CC(N)CS1=O + O ⇌ NNC1(F)CC(N)CS1 + OO,reverse of the oxidation of the sulfur atom with hydrogen peroxide,48.1
NNC1(N)NCC(Cl)O1 + Cl ⇌ NNC1(N)NCCO1 + ClCl,reverse of the chlorination of a saturated carbon,34.4
NNC1(N)NC(Cl)CO1 + Cl ⇌ NNC1(N)NCCO1 + ClCl,reverse of the chlorination of a saturated carbon,35.6
NNC1(S)CC(Cl)(CO)C1 + Cl ⇌ NNC1(S)CC(CO)C1 + ClCl,reverse of the chlorination of a saturated carbon,32.3
NNC1(S)CC(C=O)C1 + [H][H] ⇌ NNC1(S)CC(CO)C1,reverse of the loss of hydrogen from the alcohol,-18.0
NNC1(S)CCNC(Cl)C1 + Cl ⇌ NNC1(S)CCNCC1 + ClCl,reverse of the chlorination of a saturated carbon,34.0
NNC1(S)CCNCC1Cl + Cl ⇌ NNC1(S)CCNCC1 + ClCl,reverse of the chlorination of a saturated carbon,31.8